## Bond strengths, computed (gas phase, 298.15 K, ±0.5 kcal/mol)

### CC(=O)C1CCOCC1

| bond | radicals formed | bond dissociation enthalpy (kcal/mol) |
| --- | --- | --- |
| C-C | C[C]=O + [CH]1CCOCC1 | 82.1 |
| C-C | [CH3] + O=[C]C1CCOCC1 | 84.1 |
| C-H | CC(=O)[C]1CCOCC1 + [H] | 88.6 |
| C-H | CC(=O)C1C[CH]OCC1 + [H] | 95.8 |
| C-H | [CH2]C(=O)C1CCOCC1 + [H] | 96.1 |
| C-H | CC(=O)C1[CH]COCC1 + [H] | 100.3 |

### C#CCNS(=O)(=O)CCl

| bond | radicals formed | bond dissociation enthalpy (kcal/mol) |
| --- | --- | --- |
| C-S | C#CCN[S](=O)=O + [CH2]Cl | 69.1 |
| N-S | C#CC[NH] + O=[S](=O)CCl | 77.3 |
| C-N | C#C[CH2] + [NH]S(=O)(=O)CCl | 78.0 |
| C-Cl | C#CCNS([CH2])(=O)=O + [Cl] | 82.5 |
| C-H | C#C[CH]NS(=O)(=O)CCl + [H] | 85.0 |
| C-H | C#CCNS(=O)(=O)[CH]Cl + [H] | 98.0 |
| N-H | C#CC[N]S(=O)(=O)CCl + [H] | 104.4 |
| C-C | [C]#C + [CH2]NS(=O)(=O)CCl | 118.6 |
| C-H | [C]#CCNS(=O)(=O)CCl + [H] | 133.8 |

### CNC1CCCC1CCO[Si](C)(C)C

| bond | radicals formed | bond dissociation enthalpy (kcal/mol) |
| --- | --- | --- |
| C-N | C[NH] + C[Si](C)(C)OCCC1[CH]CCC1 | 81.4 |
| C-N | [CH3] + C[Si](C)(C)OCCC1CCCC1[NH] | 82.2 |
| C-C | [CH2]C1CCCC1NC + [CH2]O[Si](C)(C)C | 87.3 |
| C-H | CN[C]1CCCC1CCO[Si](C)(C)C + [H] | 88.9 |
| C-C | CNC1[CH]CCC1 + [CH2]CO[Si](C)(C)C | 89.1 |
| C-H | [CH2]NC1CCCC1CCO[Si](C)(C)C + [H] | 92.2 |
| N-H | C[N]C1CCCC1CCO[Si](C)(C)C + [H] | 94.4 |
| C-Si | CNC1CCCC1CCO[Si](C)C + [CH3] | 94.5 |
| C-H | CNC1CCCC1C[CH]O[Si](C)(C)C + [H] | 94.6 |
| C-H | CNC1CCC[C]1CCO[Si](C)(C)C + [H] | 95.1 |
| C-H | CNC1C[CH]CC1CCO[Si](C)(C)C + [H] | 97.6 |
| C-O | [CH2]CC1CCCC1NC + C[Si](C)(C)[O] | 97.7 |
| C-H | CNC1CC[CH]C1CCO[Si](C)(C)C + [H] | 98.5 |
| C-H | CNC1[CH]CCC1CCO[Si](C)(C)C + [H] | 98.6 |
| C-H | CNC1CCCC1[CH]CO[Si](C)(C)C + [H] | 99.9 |
| C-H | [CH2][Si](C)(C)OCCC1CCCC1NC + [H] | 101.8 |
| O-Si | CNC1CCCC1CC[O] + C[Si](C)C | 121.4 |

### C#CCC(O)(C#N)CCC#N

| bond | radicals formed | bond dissociation enthalpy (kcal/mol) |
| --- | --- | --- |
| C-C | C#C[CH2] + N#CCC[C](O)C#N | 67.8 |
| C-C | C#CC[C](O)C#N + [CH2]CC#N | 80.5 |
| C-C | C#CCC([CH2])(O)C#N + [CH2]C#N | 85.2 |
| C-O | C#CC[C](C#N)CCC#N + [OH] | 88.0 |
| C-H | C#C[CH]C(O)(C#N)CCC#N + [H] | 92.1 |
| C-H | C#CCC(O)(C#N)C[CH]C#N + [H] | 93.7 |
| C-H | C#CCC(O)(C#N)[CH]CC#N + [H] | 102.5 |
| O-H | C#CCC([O])(C#N)CCC#N + [H] | 110.8 |
| C-C | C#CC[C](O)CCC#N + [C]#N | 111.3 |
| C-C | C#CCC(O)(C#N)C[CH2] + [C]#N | 120.0 |
| C-C | [C]#C + [CH2]C(O)(C#N)CCC#N | 126.9 |
| C-H | [C]#CCC(O)(C#N)CCC#N + [H] | 133.9 |

### c1ccc2scnc2c1

| bond | radicals formed | bond dissociation enthalpy (kcal/mol) |
| --- | --- | --- |
| C-H | [c]1nc2ccccc2s1 + [H] | 110.4 |
| C-H | [c]1ccc2ncsc2c1 + [H] | 113.2 |
| C-H | [c]1ccc2scnc2c1 + [H] | 113.2 |
| C-H | [c]1cccc2ncsc12 + [H] | 113.3 |
| C-H | [c]1cccc2scnc12 + [H] | 114.5 |

### CC#CC(=O)CC=O

| bond | radicals formed | bond dissociation enthalpy (kcal/mol) |
| --- | --- | --- |
| C-C | CC#C[C]=O + [CH2]C=O | 73.7 |
| C-C | [CH2]C(=O)C#CC + [CH]=O | 75.3 |
| C-H | CC#CC(=O)[CH]C=O + [H] | 89.3 |
| C-H | CC#CC(=O)C[C]=O + [H] | 89.5 |
| C-H | [CH2]C#CC(=O)CC=O + [H] | 90.5 |
| C-C | [C]#CC + O=[C]CC=O | 116.1 |
| C-C | [CH3] + [C]#CC(=O)CC=O | 127.1 |

### ClCSCCl

| bond | radicals formed | bond dissociation enthalpy (kcal/mol) |
| --- | --- | --- |
| C-S | [CH2]Cl + [S]CCl | 72.8 |
| C-Cl | [Cl] + [CH2]SCCl | 77.2 |
| C-H | Cl[CH]SCCl + [H] | 94.1 |